Computed isomers (isolated molecules, 298.15 K)

C12H14O2 (±0.2 kcal/mol)

isomer: enthalpy above the lowest of these (kcal/mol)
CC(=O)C[C@@H]1C[C@H]1Oc1ccccc1: 1.9
CC(=O)C[C@@H]1C[C@@H]1Oc1ccccc1: 0.0

C9H17NO (±0.2 kcal/mol)

C=C(C)/C=C/N(C)CCOC: 0.0
C=C(C)/C=C\N(C)CCOC: 6.3

C15H21N3OS (±0.3 kcal/mol)

C[C@@H](c1cccc2nnn(C(C)(C)C)c12)[C@H]1COCS1: 0.6
C[C@@H](c1cccc2nnn(C(C)(C)C)c12)[C@@H]1COCS1: 0.0

C9H11N (±0.2 kcal/mol)

C/C=N/Cc1ccccc1: 0.0
C/C=N\Cc1ccccc1: 3.5

C15H20O (±0.3 kcal/mol)

Cc1ccc(/C=C/C(=O)CC(C)(C)C)cc1: 0.0
Cc1ccc(/C=C\C(=O)CC(C)(C)C)cc1: 4.1

C9H9ClS (±0.2 kcal/mol)

Sc1cccc(/C=C\CCl)c1: 1.0
Sc1cccc(/C=C/CCl)c1: 0.0

C7H12O3S (±0.5 kcal/mol)

O=C(O)[C@@H]1CC[C@H](O)CCS1: 0.0
O=C(OCO)[C@@H]1CCCCS1: 1.0
COC(=O)[C@@H]1CCCSOC1: 25.0
COCOC(=O)[C@@H]1CCCS1: 14.3

C11H8ClF3 (±0.7 kcal/mol)

FC(F)(F)C1=C[C@@H](c2ccc(Cl)cc2)C1: 10.2
C=C(/C=C/Cl)c1ccc(C(F)(F)F)cc1: 0.0
FC(F)(F)c1ccc(C2=C[C@@H](Cl)C2)cc1: 5.0
FC(F)(F)c1ccc(CC#CCCl)cc1: 17.7